**Calculated electron affinities of radicals (gas phase, 298.15 K, machine-learned potential, ±3 kJ/mol)**

radical: anion | electron affinity (kJ/mol)
N#Cc1ccc(-c2cccc([NH])c2)cc1: N#Cc1ccc(-c2cccc([NH-])c2)cc1 | 204.8
CSC1CCN(C[NH])CC1: CSC1CCN(C[NH-])CC1 | 111.8
[O]C(=O)N(Cc1ccccc1)C(F)F: O=C([O-])N(Cc1ccccc1)C(F)F | 400.1
[CH2]C(=O)NCCCCCNC(C)=O: [CH2-]C(=O)NCCCCCNC(C)=O | 211.1
CC(=O)[N]CCCCCNC(C)=O: CC(=O)[N-]CCCCCNC(C)=O | 330.1
[C]#CC1C([N+](=O)[O-])Cc2ncsc2CCN1C#C: [C-]#CC1C([N+](=O)[O-])Cc2ncsc2CCN1C#C | 366.1
[C]#CN1CCc2scnc2CC([N+](=O)[O-])C1C#C: [C-]#CN1CCc2scnc2CC([N+](=O)[O-])C1C#C | 269.5
Cc1sc(OC(N[NH])(NN)n2cc(Br)nn2)cc1CC#N: Cc1sc(OC(N[NH-])(NN)n2cc(Br)nn2)cc1CC#N | 157.1
Cc1sc(OC(NN)(NN)n2cc(Br)nn2)cc1[CH]C#N: Cc1sc(OC(NN)(NN)n2cc(Br)nn2)cc1[CH-]C#N | 194.1
O=C([CH]c1ccco1)C(O)OC(F)(F)F: O=C([CH-]c1ccco1)C(O)OC(F)(F)F | 266.4
O=C(Cc1ccco1)[C](O)OC(F)(F)F: O=C(Cc1ccco1)[C-](O)OC(F)(F)F | 200.8
C[C](C#N)c1ccc(F)cc1: C[C-](C#N)c1ccc(F)cc1 | 182.0
c1cnc2ncc(C[N]c3cccc4ccccc34)cc2c1: c1cnc2ncc(C[N-]c3cccc4ccccc34)cc2c1 | 219.2
CC(C)c1nnc([S])s1: CC(C)c1nnc([S-])s1 | 288.9
[S]C1CCC(S)CC1: [S-]C1CCC(S)CC1 | 223.5